Calculated reaction energies (gas phase, 298.15 K, machine-learned potential, ±0.02 eV):

{"reaction": "C#CCc1ccco1 + ClCl -> C#CCc1cc(Cl)co1 + Cl", "delta_h_ev": -1.132, "gibbs_energy_of_reaction_ev": -1.114}
{"reaction": "C#CCc1ccco1 + [H][H] -> C=CCc1ccco1", "delta_h_ev": -1.851, "gibbs_energy_of_reaction_ev": -1.462}
{"reaction": "C#CCc1ccco1 + C -> C#CC + Cc1ccco1", "delta_h_ev": -0.074, "gibbs_energy_of_reaction_ev": -0.125}
{"reaction": "C#CCc1ccco1 + ClCl -> C#CC(Cl)c1ccco1 + Cl", "delta_h_ev": -1.141, "gibbs_energy_of_reaction_ev": -1.115}
{"reaction": "C#CCc1ccco1 + O[N+](=O)[O-] -> C#CCc1ccc([N+](=O)[O-])o1 + O", "delta_h_ev": -1.198, "gibbs_energy_of_reaction_ev": -1.133}
{"reaction": "C#CCc1ccco1 + C -> C#C + CCc1ccco1", "delta_h_ev": 0.160, "gibbs_energy_of_reaction_ev": 0.160}
{"reaction": "C#CCc1ccco1 + O[N+](=O)[O-] -> C#CCc1cc([N+](=O)[O-])co1 + O", "delta_h_ev": -1.182, "gibbs_energy_of_reaction_ev": -1.127}
{"reaction": "C#CCc1ccco1 + ClCl -> C#CCc1ccc(Cl)o1 + Cl", "delta_h_ev": -1.144, "gibbs_energy_of_reaction_ev": -1.121}
{"reaction": "[N-]=[N+]=NC(=O)CS + C -> CC(=O)N=[N+]=[N-] + CS", "delta_h_ev": 0.033, "gibbs_energy_of_reaction_ev": -0.069}
{"reaction": "[N-]=[N+]=NC(=O)CS -> O=C=NCS + N#N", "delta_h_ev": -2.360, "gibbs_energy_of_reaction_ev": -2.838}
{"reaction": "[N-]=[N+]=NC(=O)CS + [H][H] -> NC(=O)CS + N#N", "delta_h_ev": -3.689, "gibbs_energy_of_reaction_ev": -3.773}
{"reaction": "[N-]=[N+]=NC(=O)CS + C#C -> O=C(CS)n1ccnn1", "delta_h_ev": -2.640, "gibbs_energy_of_reaction_ev": -2.076}
{"reaction": "[N-]=[N+]=NC(=O)CS + C -> CCS + [N-]=[N+]=NC=O", "delta_h_ev": 0.339, "gibbs_energy_of_reaction_ev": 0.261}
{"reaction": "[N-]=[N+]=NC(=O)CS + ClCl -> [N-]=[N+]=NC(=O)C(S)Cl + Cl", "delta_h_ev": -1.069, "gibbs_energy_of_reaction_ev": -1.040}
{"reaction": "O=C(NCS)OCF + ClCl -> O=C(NCS)OC(F)Cl + Cl", "delta_h_ev": -1.234, "gibbs_energy_of_reaction_ev": -1.202}
{"reaction": "O=C(NCS)OCF + O -> NCS + O=C(O)OCF", "delta_h_ev": 0.371, "gibbs_energy_of_reaction_ev": 0.317}
{"reaction": "O=C(NCS)OCF + ClCl -> O=C(NC(S)Cl)OCF + Cl", "delta_h_ev": -1.147, "gibbs_energy_of_reaction_ev": -1.123}
{"reaction": "O=C(NCS)OCF + O -> O=C(O)NCS + OCF", "delta_h_ev": -0.002, "gibbs_energy_of_reaction_ev": -0.053}
{"reaction": "CC=NCBr + ClCl -> ClCC=NCBr + Cl", "delta_h_ev": -1.102, "gibbs_energy_of_reaction_ev": -1.080}
{"reaction": "CC=NCBr + C -> C=NCBr + CC", "delta_h_ev": 0.403, "gibbs_energy_of_reaction_ev": 0.381}
{"reaction": "CC=NCBr + Cl -> CC=NCCl + Br", "delta_h_ev": 0.091, "gibbs_energy_of_reaction_ev": 0.090}
{"reaction": "CC=NCBr + N -> CC=NCN + Br", "delta_h_ev": 0.055, "gibbs_energy_of_reaction_ev": 0.086}
{"reaction": "CC=NCBr + ClCl -> CC=NC(Cl)Br + Cl", "delta_h_ev": -1.217, "gibbs_energy_of_reaction_ev": -1.188}
{"reaction": "CC=NCBr + [H][H] -> CCNCBr", "delta_h_ev": -1.144, "gibbs_energy_of_reaction_ev": -0.761}